Reaction thermochemistry, computed (gas phase, 298.15 K, ±0.03 eV)

| reaction | reaction enthalpy (eV) | Gibbs energy of reaction (eV) | log10 K |
| --- | --- | --- | --- |
| CN(CC#N)C(=O)Cc1ccc(C#N)cc1 + water (O) ⇌ CNCC#N + N#Cc1ccc(CC(=O)O)cc1 | 0.202 | 0.104 | -1.8 |
| CN(CC#N)C(=O)Cc1ccc(C#N)cc1 + nitric acid (O[N+](=O)[O-]) ⇌ CN(CC#N)C(=O)Cc1ccc(C#N)c([N+](=O)[O-])c1 + water (O) | -0.982 | -0.904 | 15.3 |
| CN(CC#N)C(=O)Cc1ccc(C#N)cc1 + chlorine (ClCl) ⇌ CN(CC#N)C(=O)Cc1ccc(C#N)cc1Cl + hydrogen chloride (Cl) | -1.222 | -1.184 | 20.0 |
| CN(CC#N)C(=O)Cc1ccc(C#N)cc1 + nitric acid (O[N+](=O)[O-]) ⇌ CN(CC#N)C(=O)Cc1ccc(C#N)cc1[N+](=O)[O-] + water (O) | -1.152 | -1.078 | 18.2 |
| CN(CC(=O)O)C(=O)CC#N ⇌ CN(C)C(=O)CC#N + carbon dioxide (O=C=O) | -0.282 | -0.761 | 12.9 |
| CN(CC(=O)O)C(=O)CC#N + methane (C) ⇌ CCN(C)C(=O)CC#N + formic acid (O=CO) | 0.349 | 0.259 | -4.4 |
| CN(CC(=O)O)C(=O)CC#N + chlorine (ClCl) ⇌ CN(CC(=O)O)C(=O)C(Cl)C#N + hydrogen chloride (Cl) | -0.877 | -0.838 | 14.2 |
| CN(CC(=O)O)C(=O)CC#N + methanol (CO) ⇌ COC(=O)CN(C)C(=O)CC#N + water (O) | -0.230 | -0.169 | 2.9 |
| CN(CC(=O)O)C(=O)CC(=O)O ⇌ CC(=O)N(C)CC(=O)O + carbon dioxide (O=C=O) | -0.329 | -0.799 | 13.5 |
| CN(CC(=O)O)C(=O)CC(=O)O ⇌ CN(C)C(=O)CC(=O)O + carbon dioxide (O=C=O) | -0.291 | -0.794 | 13.4 |
| CN(CC(=O)O)C(=O)CC(=O)O + methane (C) ⇌ propionic acid (CCC(=O)O) + CN(C=O)CC(=O)O | 0.257 | 0.123 | -2.1 |
| CN(CC(=O)O)C(=O)CC(=O)O + methylamine (CN) ⇌ CNC(=O)CN(C)C(=O)CC(=O)O + water (O) | -0.355 | -0.326 | 5.5 |
| CN(CC(=O)O)C(=O)CC(C)(C)C + water (O) ⇌ CC(C)(C)CC(=O)O + CNCC(=O)O | 0.222 | 0.135 | -2.3 |
| CN(CC(=O)O)C(=O)CC(C)(C)C + chlorine (ClCl) ⇌ CN(CC(=O)O)C(=O)C(Cl)C(C)(C)C + hydrogen chloride (Cl) | -1.168 | -1.149 | 19.4 |
| CN(CC(=O)O)C(=O)CC(C)(C)C + methane (C) ⇌ isobutane (CC(C)C) + CCC(=O)N(C)CC(=O)O | 0.181 | 0.066 | -1.1 |
| CN(CC(=O)O)C(=O)CC(C)(C)C + methylamine (CN) ⇌ CNC(=O)CN(C)C(=O)CC(C)(C)C + water (O) | -0.396 | -0.370 | 6.2 |
| CN(CC(=O)O)C(=O)CC1CC1 + chlorine (ClCl) ⇌ CN(CC(=O)O)C(=O)CC1CC1Cl + hydrogen chloride (Cl) | -1.224 | -1.215 | 20.5 |
| CN(CC(=O)O)C(=O)CC1CC1 + water (O) ⇌ CNCC(=O)O + carboxymethylcyclopropane (O=C(O)CC1CC1) | 0.219 | 0.116 | -2.0 |
| CN(CC(=O)O)C(=O)CC1CC1 + methane (C) ⇌ acetic acid (CC(=O)O) + CN(C)C(=O)CC1CC1 | 0.151 | -0.035 | 0.6 |
| CN(CC(=O)O)C(=O)CC1CC1 + hydrogen ([H][H]) ⇌ CC(C)CC(=O)N(C)CC(=O)O | -1.679 | -1.349 | 22.8 |
| CN(CC(=O)O)C(=O)CCCO + methylamine (CN) ⇌ CNC(=O)CN(C)C(=O)CCCO + water (O) | -0.377 | -0.348 | 5.9 |
| CN(CC(=O)O)C(=O)CCCO ⇌ C=CCC(=O)N(C)CC(=O)O + water (O) | 0.479 | -0.006 | 0.1 |
| CN(CC(=O)O)C(=O)CCCO + chlorine (ClCl) ⇌ CN(C(=O)CCCO)C(Cl)C(=O)O + hydrogen chloride (Cl) | -1.038 | -1.041 | 17.6 |
| CN(CC(=O)O)C(=O)CCCO + methanol (CO) ⇌ COC(=O)CN(C)C(=O)CCCO + water (O) | -0.203 | -0.146 | 2.5 |
| CN(CC(=O)O)C(=O)CCc1ccccc1 + nitric acid (O[N+](=O)[O-]) ⇌ CN(CC(=O)O)C(=O)CCc1ccccc1[N+](=O)[O-] + water (O) | -1.183 | -1.142 | 19.3 |
| CN(CC(=O)O)C(=O)CCc1ccccc1 + methanol (CO) ⇌ COC(=O)CN(C)C(=O)CCc1ccccc1 + water (O) | -0.117 | -0.125 | 2.1 |
| CN(CC(=O)O)C(=O)CCc1ccccc1 + chlorine (ClCl) ⇌ CN(CC(=O)O)C(=O)CC(Cl)c1ccccc1 + hydrogen chloride (Cl) | -1.170 | -1.161 | 19.6 |
| CN(CC(=O)O)C(=O)CCc1ccccc1 + chlorine (ClCl) ⇌ O=C(O)CN(CCl)C(=O)CCc1ccccc1 + hydrogen chloride (Cl) | -1.216 | -1.245 | 21.0 |
| CN(CC(=O)O)C(=O)CN + methylamine (CN) ⇌ CNC(=O)CN(C)C(=O)CN + water (O) | -0.383 | -0.356 | 6.0 |
| CN(CC(=O)O)C(=O)CN + chlorine (ClCl) ⇌ CN(C(=O)CN)C(Cl)C(=O)O + hydrogen chloride (Cl) | -1.107 | -1.079 | 18.2 |
| CN(CC(=O)O)C(=O)CN + methane (C) ⇌ ethylamine (CCN) + CN(C=O)CC(=O)O | 0.316 | 0.236 | -4.0 |
| CN(CC(=O)O)C(=O)CN + water (O) ⇌ CNCC(=O)O + glycine (NCC(=O)O) | 0.240 | 0.187 | -3.2 |
| CN(CC(=O)O)C(=O)CO ⇌ CN(C)C(=O)CO + carbon dioxide (O=C=O) | -0.283 | -0.778 | 13.1 |
| CN(CC(=O)O)C(=O)CO + chlorine (ClCl) ⇌ CN(C(=O)CO)C(Cl)C(=O)O + hydrogen chloride (Cl) | -1.084 | -1.058 | 17.9 |
| CN(CC(=O)O)C(=O)CO + methylamine (CN) ⇌ CNC(=O)CN(C)C(=O)CO + water (O) | -0.382 | -0.359 | 6.1 |
| CN(CC(=O)O)C(=O)CO + methane (C) ⇌ acetic acid (CC(=O)O) + CN(C)C(=O)CO | 0.111 | -0.037 | 0.6 |
| CN(CC(=O)O)C(=O)CS(C)(=O)=O + chlorine (ClCl) ⇌ CS(=O)(=O)CC(=O)N(CCl)CC(=O)O + hydrogen chloride (Cl) | -1.286 | -1.263 | 21.3 |
| CN(CC(=O)O)C(=O)CS(C)(=O)=O + water (O) ⇌ CNCC(=O)O + CS(=O)(=O)CC(=O)O | 0.391 | 0.293 | -5.0 |
| CN(CC(=O)O)C(=O)CS(C)(=O)=O + methylamine (CN) ⇌ CNC(=O)CN(C)C(=O)CS(C)(=O)=O + water (O) | -0.301 | -0.309 | 5.2 |
| CN(CC(=O)O)C(=O)CS(C)(=O)=O + methane (C) ⇌ CCS(C)(=O)=O + CN(C=O)CC(=O)O | 0.264 | 0.112 | -1.9 |
| CN(CC(=O)O)C(=O)C[N+](=O)[O-] + chlorine (ClCl) ⇌ O=C(O)CN(CCl)C(=O)C[N+](=O)[O-] + hydrogen chloride (Cl) | -1.256 | -1.221 | 20.6 |
| CN(CC(=O)O)C(=O)C[N+](=O)[O-] + water (O) ⇌ CNCC(=O)O + O=C(O)C[N+](=O)[O-] | 0.287 | 0.219 | -3.7 |
| CN(CC(=O)O)C(=O)C[N+](=O)[O-] + methanol (CO) ⇌ COC(=O)CN(C)C(=O)C[N+](=O)[O-] + water (O) | -0.233 | -0.174 | 2.9 |
| CN(CC(=O)O)C(=O)C[N+](=O)[O-] + chlorine (ClCl) ⇌ CN(C(=O)C[N+](=O)[O-])C(Cl)C(=O)O + hydrogen chloride (Cl) | -1.072 | -1.044 | 17.6 |
| CN(CC(C)(C)C)C(=O)CC#N + methane (C) ⇌ hydrogen cyanide (C#N) + CCC(=O)N(C)CC(C)(C)C | 0.312 | 0.286 | -4.8 |
| CN(CC(C)(C)C)C(=O)CC#N + chlorine (ClCl) ⇌ CN(CC(C)(C)CCl)C(=O)CC#N + hydrogen chloride (Cl) | -1.297 | -1.253 | 21.2 |
| CN(CC(C)(C)C)C(=O)CC#N + chlorine (ClCl) ⇌ CN(C(=O)CC#N)C(Cl)C(C)(C)C + hydrogen chloride (Cl) | -1.285 | -1.240 | 21.0 |
| CN(CC(C)(C)C)C(=O)CC#N + water (O) ⇌ CNCC(C)(C)C + N#CCC(=O)O | 0.371 | 0.266 | -4.5 |